**Reaction enthalpies from bond strengths, computed (isolated molecules, 298.15 K, bond dissociation enthalpies in kcal/mol, from a machine-learned potential, ±0.6 kcal/mol)**

C=CCCc1cccc(C(C)(C)C)c1 + OO -> C=C(O)CCc1cccc(C(C)(C)C)c1 + O
Broken: C-H in C=CCCc1cccc(C(C)(C)C)c1 107.6, O-O in OO 50.1
Formed: C-O in C=C(O)CCc1cccc(C(C)(C)C)c1 109.7, H-O in O 118.6
ΔH = 157.7 - 228.3 = -70.6 kcal/mol

C=CCCc1cccc(CN)c1 + CCl -> CCCc1cccc(CN)c1 + C=CCl
Broken: C-C in C=CCCc1cccc(CN)c1 100.9, C-Cl in CCl 83.6
Formed: C-C in CCCc1cccc(CN)c1 90.0, C-Cl in C=CCl 94.6
ΔH = 184.5 - 184.6 = -0.1 kcal/mol